**Geometry and vibrations, calculated (gas phase, Å, at the energy minimum)**

**NCC(O)(O)CC1CC1, C6H13NO2**

22
C6H13NO2
H -1.988 -0.265 -1.808
C -0.702 -0.509 -0.125
H -2.320 -0.911 0.773
C 2.163 0.773 1.181
C -1.384 -1.058 -1.370
H 0.830 0.539 -1.176
C 1.987 2.172 0.657
H -1.720 -2.955 -0.706
H 2.412 0.655 2.225
H 2.608 0.046 0.518
C 0.092 0.757 -0.400
H 0.563 -1.253 1.124
H 2.116 2.990 1.348
N -2.268 -2.143 -0.954
H -0.617 -1.355 -2.090
H -2.897 -2.406 -1.698
O 0.138 -1.560 0.318
C 0.789 1.286 0.825
H 0.136 1.517 1.654
O -1.663 -0.203 0.846
H 2.319 2.371 -0.352
H -0.594 1.511 -0.791

Vibrational wavenumbers, cm⁻¹: 73, 96, 130, 158, 251, 282, 312, 327, 367, 373, 424, 451, 520, 625, 672, 786, 809, 819, 847, 871, 899, 937, 964, 987, 1039, 1049, 1072, 1082, 1100, 1127, 1153, 1206, 1208, 1226, 1235, 1285, 1321, 1338, 1356, 1407, 1428, 1472, 1478, 1496, 1503, 1519, 1649, 3028, 3038, 3087, 3107, 3140, 3146, 3181, 3226, 3240, 3525, 3616, 3697, 3816
Zero-point energy: 511.9 kJ/mol
Entropy at 298.15 K (vibrations below 60 cm^-1 counted as 60): 401.9 J/(mol K)
Rotational constants (GHz): 3.952, 0.871, 0.851

**NCC(O)(O)C[C@@H]1CO1, C5H11NO3**

20
C5H11NO3
H 1.203 -3.187 0.143
H 1.028 1.557 -1.140
H -0.462 2.570 -2.886
H -1.939 2.109 -1.896
C 0.163 -0.162 0.914
O -0.515 0.561 -2.194
H 1.979 -0.616 1.166
N 1.018 -2.403 0.751
H -0.107 0.228 2.782
H 0.630 -2.762 1.612
H -0.474 1.860 0.919
H 0.397 -1.281 -0.893
C -0.894 1.938 -2.122
H -0.953 -1.806 0.119
C -0.035 1.352 -1.096
C 0.085 -1.466 0.131
O 1.498 0.221 1.075
H -1.631 0.745 0.181
C -0.573 0.996 0.257
O -0.418 -0.452 2.177

Vibrational wavenumbers, cm⁻¹: 69, 103, 121, 182, 236, 285, 307, 342, 355, 374, 428, 490, 535, 653, 674, 778, 805, 872, 874, 922, 951, 959, 1052, 1064, 1094, 1105, 1131, 1162, 1175, 1188, 1228, 1242, 1290, 1312, 1342, 1390, 1412, 1457, 1464, 1488, 1502, 1536, 1649, 3041, 3043, 3106, 3111, 3133, 3157, 3206, 3527, 3619, 3661, 3823
Zero-point energy: 448.7 kJ/mol
Entropy at 298.15 K (vibrations below 60 cm^-1 counted as 60): 399.5 J/(mol K)
Rotational constants (GHz): 2.887, 1.037, 0.917

**NCC(O)(O)CO, C3H9NO3**

16
C3H9NO3
H 1.225 1.859 0.729
O -1.645 -0.645 1.599
H -0.717 1.161 2.040
H -1.810 1.134 0.649
N 1.010 -0.787 -1.671
C 0.142 0.330 0.280
H -0.929 -1.187 1.944
O 1.028 -0.487 0.990
O 0.749 1.564 -0.052
H -0.790 0.395 -1.640
H 1.502 -0.008 -2.087
H -0.860 -1.181 -0.832
H 1.554 -0.932 0.306
H 0.819 -1.458 -2.399
C -1.054 0.565 1.185
C -0.225 -0.324 -1.042

Vibrational wavenumbers, cm⁻¹: 120, 139, 232, 260, 302, 316, 374, 393, 455, 481, 542, 644, 685, 792, 876, 926, 963, 1063, 1088, 1095, 1112, 1170, 1221, 1240, 1322, 1349, 1394, 1401, 1438, 1489, 1506, 1508, 1653, 3010, 3041, 3117, 3125, 3526, 3616, 3651, 3809, 3823
Zero-point energy: 360.5 kJ/mol
Entropy at 298.15 K (vibrations below 60 cm^-1 counted as 60): 358.2 J/(mol K)
Rotational constants (GHz): 3.776, 2.037, 1.787

**NCC(O)(O)COc1ccccc1, C9H13NO3**

26
C9H13NO3
C -1.486 -0.985 3.230
H -1.132 -1.557 4.076
C 1.049 -0.114 0.016
H 1.034 0.464 -4.479
C -2.794 -0.528 3.199
H -3.466 -0.738 4.018
C 1.000 -0.140 -2.518
H 2.506 0.090 -3.878
C -0.608 -0.720 2.179
C -2.373 0.481 1.048
O -0.292 0.327 0.004
H 1.041 -1.232 -2.556
H 1.101 -1.203 0.077
O 1.833 1.717 -1.255
H -2.694 1.053 0.190
H 0.406 -1.086 2.227
C -3.232 0.210 2.099
H 1.594 0.319 0.860
C -1.057 0.015 1.085
O 3.014 -0.265 -1.305
H 1.911 1.965 -2.189
H 3.593 0.325 -0.816
H -4.248 0.575 2.062
N 1.620 0.524 -3.661
H -0.039 0.171 -2.448
C 1.724 0.332 -1.267

Vibrational wavenumbers, cm⁻¹: 38, 45, 83, 134, 148, 204, 238, 266, 297, 304, 324, 389, 419, 427, 494, 515, 528, 576, 623, 663, 680, 702, 764, 799, 831, 847, 873, 898, 952, 976, 984, 996, 1014, 1045, 1058, 1092, 1097, 1110, 1128, 1170, 1180, 1196, 1232, 1259, 1286, 1324, 1332, 1360, 1383, 1397, 1438, 1485, 1493, 1505, 1507, 1536, 1637, 1652, 1653, 3019, 3034, 3076, 3131, 3183, 3190, 3204, 3211, 3220, 3527, 3619, 3666, 3825
Zero-point energy: 571.2 kJ/mol
Entropy at 298.15 K (vibrations below 60 cm^-1 counted as 60): 460.3 J/(mol K)
Rotational constants (GHz): 2.177, 0.353, 0.327